## Reaction enthalpies from bond strengths (calculated, gas phase, 298.15 K, bond dissociation enthalpies in kJ/mol, ±2 kJ/mol)

CN(C[N+](=O)[O-])C(=O)CP(C)C + chlorine (ClCl) → hydrogen chloride (Cl) + CN(C(=O)CP(C)C)C(Cl)[N+](=O)[O-]; broken H-C in CN(C[N+](=O)[O-])C(=O)CP(C)C 389.6, Cl-Cl in chlorine (ClCl) 242.0; formed H-Cl in hydrogen chloride (Cl) 431.1, C-Cl in CN(C(=O)CP(C)C)C(Cl)[N+](=O)[O-] 295.3; ΔH 631.6 - 726.4 = -94.8 kJ/mol